Electron affinities of radicals (computed, isolated molecules, 298.15 K, ±1.8 kJ/mol)

radical	anion	electron affinity (kJ/mol)
CN(C)C1([NH])CC1	CN(C)C1([NH-])CC1	94